**Conformers, computed (isolated molecules, atoms numbered as in the SMILES, hydrogens last, ±0.1 kcal/mol)**

**CC(=O)[C@H]1[C@@H](NCC2COC2)OCC[C@@H]1C(C)(C)C**

{"conformer": "1", "shape": "C1-C2-C4-C5 80°; C4-C5-N6-C7 174°; C5-N6-C7-C8 158°; N6-C7-C8-C9 47°; C14-C15-C16-C17 59°; C2 on C4 equatorial; N6 on C5 axial; C16 on C15 equatorial", "relative_energy_kcal_per_mol": 0.00}
{"conformer": "2", "shape": "C1-C2-C4-C5 79°; C4-C5-N6-C7 -173°; C5-N6-C7-C8 -70°; N6-C7-C8-C9 -175°; C14-C15-C16-C17 61°; C2 on C4 equatorial; N6 on C5 axial; C16 on C15 equatorial", "relative_energy_kcal_per_mol": 0.36}
{"conformer": "3", "shape": "C1-C2-C4-C5 -76°; C4-C5-N6-C7 -159°; C5-N6-C7-C8 -75°; N6-C7-C8-C9 -177°; C14-C15-C16-C17 -175°", "relative_energy_kcal_per_mol": 1.37}
{"conformer": "4", "shape": "C1-C2-C4-C5 148°; C4-C5-N6-C7 -170°; C5-N6-C7-C8 78°; N6-C7-C8-C9 164°; C14-C15-C16-C17 161°; C2 on C4 axial; N6 on C5 equatorial; C16 on C15 axial; hydrogen bond N6-H···O3 2.28 Å", "relative_energy_kcal_per_mol": 1.45}
{"conformer": "5", "shape": "C1-C2-C4-C5 157°; C4-C5-N6-C7 -170°; C5-N6-C7-C8 180°; N6-C7-C8-C9 73°; C14-C15-C16-C17 50°; hydrogen bond N6-H···O3 2.26 Å", "relative_energy_kcal_per_mol": 1.88}

**CC(=O)c1nc(C(C)C)co1**

{"conformer": "1", "shape": "C1-C2-C4-N5 0°; N5-C6-C7-C8 -62°", "relative_energy_kcal_per_mol": 0.00}
{"conformer": "2", "shape": "C1-C2-C4-N5 0°; N5-C6-C7-C8 117°", "relative_energy_kcal_per_mol": 1.57}
{"conformer": "3", "shape": "C1-C2-C4-N5 -180°; N5-C6-C7-C8 177°", "relative_energy_kcal_per_mol": 2.23}
{"conformer": "4", "shape": "C1-C2-C4-N5 -180°; N5-C6-C7-C8 -61°", "relative_energy_kcal_per_mol": 2.29}

**NN[C@H]1CC[C@](OC(F)(F)F)(Sc2nnn[nH]2)C1**

{"conformer": "1", "shape": "H19-N1-N2-C3 82°; N1-N2-C3-C4 71°; C5-C6-O7-C8 -177°; C6-O7-C8-F9 -161°; C5-C6-S12-C13 -153°", "relative_energy_kcal_per_mol": 0.00}
{"conformer": "2", "shape": "H19-N1-N2-C3 88°; N1-N2-C3-C4 70°; C5-C6-O7-C8 -177°; C6-O7-C8-F9 -31°; C5-C6-S12-C13 49°", "relative_energy_kcal_per_mol": 0.17}
{"conformer": "3", "shape": "H19-N1-N2-C3 -88°; N1-N2-C3-C4 64°; C5-C6-O7-C8 -176°; C6-O7-C8-F9 91°; C5-C6-S12-C13 48°", "relative_energy_kcal_per_mol": 0.37}
{"conformer": "4", "shape": "H19-N1-N2-C3 -32°; N1-N2-C3-C4 64°; C5-C6-O7-C8 -37°; C6-O7-C8-F9 79°; C5-C6-S12-C13 -166°", "relative_energy_kcal_per_mol": 0.80}
{"conformer": "5", "shape": "H19-N1-N2-C3 86°; N1-N2-C3-C4 69°; C5-C6-O7-C8 -40°; C6-O7-C8-F9 77°; C5-C6-S12-C13 -63°", "relative_energy_kcal_per_mol": 2.62}

**NN[C@H]1CC[C@@](OC(F)(F)F)(Sc2nnn[nH]2)C1**

{"conformer": "1", "shape": "H19-N1-N2-C3 87°; N1-N2-C3-C4 164°; C5-C6-O7-C8 179°; C6-O7-C8-F9 32°; C5-C6-S12-C13 -54°", "relative_energy_kcal_per_mol": 0.00}
{"conformer": "2", "shape": "H19-N1-N2-C3 -156°; N1-N2-C3-C4 72°; C5-C6-O7-C8 43°; C6-O7-C8-F9 41°; C5-C6-S12-C13 169°; hydrogen bond N17-H···O7 2.30 Å", "relative_energy_kcal_per_mol": 0.31}
{"conformer": "3", "shape": "H19-N1-N2-C3 83°; N1-N2-C3-C4 59°; C5-C6-O7-C8 177°; C6-O7-C8-F9 33°; C5-C6-S12-C13 -51°", "relative_energy_kcal_per_mol": 0.34}
{"conformer": "4", "shape": "H19-N1-N2-C3 89°; N1-N2-C3-C4 72°; C5-C6-O7-C8 69°; C6-O7-C8-F9 -30°; C5-C6-S12-C13 165°", "relative_energy_kcal_per_mol": 0.89}
{"conformer": "5", "shape": "H19-N1-N2-C3 89°; N1-N2-C3-C4 -63°; C5-C6-O7-C8 42°; C6-O7-C8-F9 -78°; C5-C6-S12-C13 59°", "relative_energy_kcal_per_mol": 2.47}

**O=C(/C=C\C1CC1)Cc1ccco1**

{"conformer": "1", "shape": "O1-C2-C3-C4 -3°; C3-C4-C5-C6 -146°; O1-C2-C8-C9 134°; C2-C8-C9-C10 117°", "relative_energy_kcal_per_mol": 0.00}
{"conformer": "2", "shape": "O1-C2-C3-C4 1°; C3-C4-C5-C6 146°; O1-C2-C8-C9 122°; C2-C8-C9-C10 -85°", "relative_energy_kcal_per_mol": 0.02}
{"conformer": "3", "shape": "O1-C2-C3-C4 1°; C3-C4-C5-C6 146°; O1-C2-C8-C9 -120°; C2-C8-C9-C10 86°", "relative_energy_kcal_per_mol": 0.03}
{"conformer": "4", "shape": "O1-C2-C3-C4 3°; C3-C4-C5-C6 147°; O1-C2-C8-C9 126°; C2-C8-C9-C10 -82°", "relative_energy_kcal_per_mol": 0.04}

**C[C@H](CS(C)(=O)=O)[C@H]1CCCCO1**

{"conformer": "1", "shape": "C1-C2-C3-S4 167°; C2-C3-S4-C5 -169°; C1-C2-C8-C9 -58°; C2 on C8 equatorial", "relative_energy_kcal_per_mol": 0.00}
{"conformer": "2", "shape": "C1-C2-C3-S4 109°; C2-C3-S4-C5 -63°; C1-C2-C8-C9 -60°; C2 on C8 equatorial", "relative_energy_kcal_per_mol": 1.44}
{"conformer": "3", "shape": "C1-C2-C3-S4 -67°; C2-C3-S4-C5 178°; C1-C2-C8-C9 -180°; C2 on C8 equatorial", "relative_energy_kcal_per_mol": 1.84}
{"conformer": "4", "shape": "C1-C2-C3-S4 -75°; C2-C3-S4-C5 172°; C1-C2-C8-C9 -77°; C2 on C8 equatorial", "relative_energy_kcal_per_mol": 4.40}
{"conformer": "5", "shape": "C1-C2-C3-S4 173°; C2-C3-S4-C5 92°; C1-C2-C8-C9 -53°", "relative_energy_kcal_per_mol": 5.74}